Bonds broken and formed (calculated, gas phase, 298.15 K, bond dissociation enthalpies in kcal/mol, machine-learned potential, ±0.6 kcal/mol)

C#CCC(CC=O)C1CC1 + Cl -> C#CCl + CC(CC=O)C1CC1: ΔH 18.1 kcal/mol
  broken: C-C in C#CCC(CC=O)C1CC1 126.7, Cl-H in Cl 103.0
  formed: C-Cl in C#CCl 109.6, C-H in CC(CC=O)C1CC1 102.0

O=C(CCc1ccccc1)CC1CC1 + N -> NC(=O)CC1CC1 + CCc1ccccc1: ΔH -7.3 kcal/mol
  broken: C-C in O=C(CCc1ccccc1)CC1CC1 85.2, N-H in N 107.2
  formed: C-N in NC(=O)CC1CC1 97.9, C-H in CCc1ccccc1 101.8